Bonds broken and formed (computed, gas phase, 298.15 K, bond dissociation enthalpies in kJ/mol, from a machine-learned potential, ±2 kJ/mol):

C=C(C)NC(N)=O + chlorine (ClCl) → hydrogen chloride (Cl) + C=C(CCl)NC(N)=O; broken H-C in C=C(C)NC(N)=O 376, Cl-Cl in chlorine (ClCl) 242; formed H-Cl in hydrogen chloride (Cl) 431, C-Cl in C=C(CCl)NC(N)=O 302; ΔH 618 - 733 = -115 kJ/mol